Vibrations of C1CC[C@]23CCNC[C@@H]2CCN[C@H]3C1, C12H22N2, computed (isolated molecules, harmonic)

Harmonic vibrations (cm^-1): 118, 125, 163, 206, 234, 243, 306, 316, 337, 358, 376, 429, 457, 468, 478, 496, 557, 577, 600, 642, 691, 781, 796, 814, 825, 849, 860, 865, 895, 928, 946, 955, 970, 989, 1002, 1022, 1037, 1050, 1091, 1099, 1106, 1124, 1133, 1148, 1162, 1176, 1200, 1205, 1214, 1222, 1253, 1262, 1280, 1288, 1300, 1320, 1335, 1350, 1353, 1358, 1365, 1373, 1376, 1378, 1385, 1390, 1402, 1426, 1432, 1482, 1489, 1490, 1496, 1497, 1500, 1508, 1510, 1513, 1517, 1523, 2952, 2988, 3009, 3020, 3023, 3032, 3036, 3039, 3042, 3042, 3043, 3070, 3072, 3079, 3081, 3086, 3089, 3094, 3095, 3099, 3507, 3512
Zero-point energy: 211.3 kcal/mol
Entropy at 298.15 K (vibrations below 60 cm^-1 counted as 60): 430.5 J/(mol K)
Rotational constants (GHz): 0.906, 0.732, 0.511